Calculated geometry of COCC[C@@H](F)C(C)C, C7H15FO (isolated molecules, Å, at the energy minimum):

24
C7H15FO
H -2.3911 1.5709 2.7083
H 0.4176 -1.8444 0.7423
H 0.5111 -0.9371 -3.8612
H 1.6509 -2.1462 -1.3399
C 0.8544 -1.3934 -1.3041
H 2.2130 -1.3258 -3.5269
H 0.5409 2.0694 1.6051
C -0.5715 -0.0207 0.2491
C -0.8774 0.4349 1.6651
H -0.0497 -1.8353 -1.7353
H 1.1838 0.6163 2.3735
H 1.7422 0.3449 -3.9083
F -1.6977 -0.6980 -0.2443
C -2.1479 1.2764 1.6878
H 1.5035 -0.4731 0.4984
H -2.0087 2.1867 1.1013
C 1.4340 -0.5666 -3.4048
C 0.6052 -0.9635 0.1244
H -1.0377 -0.4648 2.2672
H -0.4295 0.8456 -0.4013
H 0.0194 1.6222 3.2263
H -2.9930 0.7318 1.2744
O 1.2383 -0.2545 -2.0461
C 0.2900 1.2244 2.2492

Rotational constants (GHz): 2.920, 0.768, 0.706